## Calculated deprotonation enthalpies (isolated molecules, 298.15 K, from a machine-learned potential, ±0.02 eV)

### C#CCC(=O)OCC=C

ion formed	atom	deprotonation enthalpy (eV)
C#C[CH-]C(=O)OCC=C	C	15.207
[C-]#CCC(=O)OCC=C	C	16.135

### C=CC(Br)OC(C)=O

ion formed	atom	deprotonation enthalpy (eV)
C=CC(Br)OC([CH2-])=O	C	15.437

### C=CC(C#N)OC(C)=O

ion formed	atom	deprotonation enthalpy (eV)
C=C[C-](C#N)OC(C)=O	C	15.231
C=CC(C#N)OC([CH2-])=O	C	15.510

### C=CC(C=C)OC(C)=O

ion formed	atom	deprotonation enthalpy (eV)
C=CC(C=C)OC([CH2-])=O	C	15.961